**Calculated electron affinities of radicals (gas phase, 298.15 K, ±0.02 eV)**

radical: anion; electron affinity (eV)
- O[N]Cc1nnns1: O[N-]Cc1nnns1; 1.416
- [O]NCc1nnns1: [O-]NCc1nnns1; 2.017
- O=C[CH]C(=O)[SiH3]: O=C[CH-]C(=O)[SiH3]; 3.249
- NC(=O)[C]1CC([N+](=O)[O-])OC1=O: NC(=O)[C-]1CC([N+](=O)[O-])OC1=O; 3.259
- COC[N]C(=O)c1cccc([N+](=O)[O-])c1: COC[N-]C(=O)c1cccc([N+](=O)[O-])c1; 3.505
- [NH]C(=O)C1CC([N+](=O)[O-])OC1=O: [NH-]C(=O)C1CC([N+](=O)[O-])OC1=O; 3.720